Tautomers, computed (isolated molecules, 298.15 K, ±3 kJ/mol)

tautomer A: tautomer B; ΔH (A to B) (kJ/mol); ΔG (A to B) (kJ/mol)
- COCC(=O)ON=Cc1ccc(OC)cc1: COC=C(O)ON=Cc1ccc(OC)cc1; 92; 90